Isomers (calculated, isolated molecules, 298.15 K)

**C6H18O2Si2 (±1.9 kJ/mol)**

{"isomer": "C[Si](C)(C)COCOC[SiH3]", "relative_enthalpy_kj_per_mol": 160.5}
{"isomer": "C[Si](C)(C)[SiH2]OCCCO", "relative_enthalpy_kj_per_mol": 0.0}

**C9H17B2N3O8 (±1.3 kJ/mol)**

{"isomer": "COC(=O)OB(O)N(C(=O)N[C@@H]1CCCN1B(O)O)[C@@H]1CO1", "relative_enthalpy_kj_per_mol": 4.7}
{"isomer": "COC(=O)OB(O)N(C(=O)N[C@@H]1CCCN1B(O)O)[C@H]1CO1", "relative_enthalpy_kj_per_mol": 0.0}

**C9H7BrN2O2 (±3 kJ/mol)**

{"isomer": "C#Cc1[nH]c(Br)nc1C#COCOC", "relative_enthalpy_kj_per_mol": 509.7}
{"isomer": "O=[N+]([O-])c1ccc(/N=C/C=C\\Br)cc1", "relative_enthalpy_kj_per_mol": 400.5}
{"isomer": "N#Cc1ccc([C@@H](NBr)C(=O)O)cc1", "relative_enthalpy_kj_per_mol": 108.5}
{"isomer": "CC(=O)Oc1ccc2nc(Br)[nH]c2c1", "relative_enthalpy_kj_per_mol": 7.2}
{"isomer": "COC(=O)c1ccc2nc(Br)[nH]c2c1", "relative_enthalpy_kj_per_mol": 0.3}
{"isomer": "COC(=O)c1nc2ccc(Br)cc2[nH]1", "relative_enthalpy_kj_per_mol": 0.0}

**C9H11ClN2O2S (±1 kJ/mol)**

{"isomer": "CS/C(Cl)=C\\COc1ccncc1NO", "relative_enthalpy_kj_per_mol": 2.5}
{"isomer": "CS/C(Cl)=C/COc1ccncc1NO", "relative_enthalpy_kj_per_mol": 0.0}

**C7H11NO2 (±0.8 kJ/mol)**

{"isomer": "C/N=C(\\CC=O)CC(C)=O", "relative_enthalpy_kj_per_mol": 0.2}
{"isomer": "C/N=C(/CC=O)CC(C)=O", "relative_enthalpy_kj_per_mol": 0.0}

**C8H15BO2 (±0.9 kJ/mol)**

{"isomer": "OB(O)[C@@H]1CC[C@@H](C2CC2)C1", "relative_enthalpy_kj_per_mol": 0.8}
{"isomer": "OB(O)[C@@H]1CC[C@H](C2CC2)C1", "relative_enthalpy_kj_per_mol": 0.0}

**C11H15N3O2S (±1.1 kJ/mol)**

{"isomer": "O=C(N[C@@H]1CCCCCO1)[C@H]1Cc2snnc21", "relative_enthalpy_kj_per_mol": 0.3}
{"isomer": "O=C(N[C@@H]1CCCCCO1)[C@@H]1Cc2snnc21", "relative_enthalpy_kj_per_mol": 0.0}

**C4H5NO3 (±0.8 kJ/mol)**

{"isomer": "O=CC/C(C=O)=N/O", "relative_enthalpy_kj_per_mol": 15.6}
{"isomer": "O=CC/C(C=O)=N\\O", "relative_enthalpy_kj_per_mol": 0.0}